Geometry and vibrations (computed, gas phase, Å, at the energy minimum):

**CN(C)[C@H]1CC[C@H](Cl)[C@H]1C(N)=O, C8H15ClN2O**

27
CN(C)[C@H]1CC[C@H](Cl)[C@H]1C(N)=O
N -1.9956 -0.7673 -0.8850
O -1.3538 -0.1572 -2.9673
H -0.0521 1.5974 -1.3805
C 1.2767 -0.0232 -1.9310
H 0.9188 -2.1083 -1.7157
C -1.1913 1.6880 1.2664
H 0.2271 -0.9963 2.6357
C 0.0697 0.5340 -1.1783
H -2.8409 -1.1705 -1.2478
H 2.5799 -1.6660 -1.3405
Cl 2.6864 1.0821 -1.7531
H -1.6376 1.9151 0.3007
H 1.2252 0.9796 0.5452
H -0.4257 2.4453 1.4854
H -1.8354 -0.6438 0.1099
H 1.9508 -1.2167 0.9162
N -0.6340 0.3398 1.2631
H -0.9501 0.1294 3.3139
H 0.6778 0.7007 2.8961
H -1.9691 1.7523 2.0250
C 1.1087 -1.1523 0.2306
C 0.4521 0.2414 0.2849
H 0.3830 -1.9114 0.5224
C -0.1378 0.0264 2.5971
H 1.0908 -0.1009 -2.9953
C -1.1685 -0.1631 -1.7621
C 1.5447 -1.3544 -1.2361

Harmonic vibrations (cm^-1): 35, 91, 103, 122, 165, 176, 214, 259, 265, 290, 333, 358, 387, 396, 470, 483, 540, 563, 616, 681, 719, 750, 808, 826, 864, 928, 929, 956, 996, 1036, 1067, 1077, 1097, 1108, 1132, 1162, 1182, 1196, 1225, 1247, 1252, 1280, 1288, 1307, 1321, 1338, 1344, 1358, 1388, 1411, 1445, 1475, 1486, 1498, 1502, 1510, 1514, 1521, 1622, 1746, 2958, 2960, 2968, 3058, 3066, 3089, 3094, 3096, 3113, 3134, 3136, 3143, 3163, 3407, 3676
Zero-point energy: 613.2 kJ/mol
Entropy at 298.15 K (vibrations below 60 cm^-1 counted as 60): 456.7 J/(mol K)
Rotational constants (GHz): 0.974, 0.702, 0.533

**CN(C)[C@H]1CC[C@@H](Cl)[C@H]1C(N)=O, C8H15ClN2O**

27
CN(C)[C@H]1CC[C@@H](Cl)[C@H]1C(N)=O
C 1.7703 0.4972 -1.1815
H 2.8457 0.5059 -1.3159
H -3.0633 -0.6566 1.4339
H -0.4651 1.7653 0.8597
H -2.0581 1.4597 1.5590
O 2.8858 0.9677 1.4140
H -0.9722 0.4807 -1.7547
H 0.1256 -0.2044 2.3230
N 1.0903 0.0707 2.4734
H 0.9678 0.3415 -3.2054
Cl 1.2911 2.2296 -1.1445
H -0.9436 -1.2362 -2.1364
C 1.3514 -0.2617 0.0738
H -1.8612 1.5250 -0.1963
H -2.8613 -0.7855 -0.3193
C -0.1248 -0.7270 -0.1548
H -2.1872 -2.0318 0.7505
C 0.9918 -0.2185 -2.2739
C -0.3889 -0.4340 -1.6537
N -1.1275 -0.2276 0.7925
C -2.3742 -0.9638 0.6488
H 1.3728 0.5060 3.3340
H -0.1393 -1.8078 -0.0066
H 1.9475 -1.1803 0.0247
C -1.3874 1.2052 0.7389
C 1.8332 0.3586 1.3788
H 1.4806 -1.1778 -2.4621

Harmonic vibrations (cm^-1): 56, 76, 124, 146, 166, 184, 244, 250, 272, 295, 339, 350, 370, 431, 460, 522, 543, 558, 612, 642, 688, 739, 774, 820, 866, 901, 939, 953, 1018, 1033, 1056, 1067, 1074, 1121, 1149, 1164, 1189, 1200, 1209, 1222, 1272, 1276, 1300, 1317, 1322, 1336, 1347, 1352, 1392, 1429, 1450, 1479, 1487, 1490, 1500, 1504, 1515, 1528, 1623, 1758, 2972, 2994, 3010, 3040, 3051, 3071, 3077, 3084, 3118, 3122, 3126, 3152, 3153, 3431, 3670
Zero-point energy: 613.5 kJ/mol
Entropy at 298.15 K (vibrations below 60 cm^-1 counted as 60): 453.1 J/(mol K)
Rotational constants (GHz): 0.980, 0.786, 0.590